Reaction thermochemistry, calculated (gas phase, 298.15 K, ±3 kJ/mol)

reaction,type,ΔH (kJ/mol),Gibbs energy of reaction (kJ/mol)
CC(=O)c1ccccc1[N+](=O)[O-] + hydroxylamine (NO) → CC(=NO)c1ccccc1[N+](=O)[O-] + water (O),oxime formation,-51,-42
CC(C)(C)c1ccccc1Br + nitric acid (O[N+](=O)[O-]) → CC(C)(C)c1cc([N+](=O)[O-])ccc1Br + water (O),nitration of the aromatic ring with nitric acid,-127,-122